Conformers (computed, gas phase, atoms numbered as in the SMILES, hydrogens last, machine-learned potential, ±0.4 kJ/mol)

CN(C)Cn1nnc(C(F)(F)F)n1

conformer: shape | relative energy (kJ/mol)
1: C1-N2-C4-N5 -64°; N2-C4-N5-N6 90°; N7-C8-C9-F10 -3° | 0.0
2: C1-N2-C4-N5 164°; N2-C4-N5-N6 101°; N7-C8-C9-F10 122° | 12.8
3: C1-N2-C4-N5 77°; N2-C4-N5-N6 88°; N7-C8-C9-F10 109° | 13.7

O=CNC(=O)Nc1ccc([N+](=O)[O-])cc1

1: O1-C2-N3-C4 0°; C2-N3-C4-O5 180°; N3-C4-N6-C7 180°; C4-N6-C7-C8 180°; C9-C10-N11-O12 -1°; hydrogen bond N6-H···O1 1.86 Å | 0.0
2: O1-C2-N3-C4 -180°; C2-N3-C4-O5 1°; N3-C4-N6-C7 179°; C4-N6-C7-C8 9°; C9-C10-N11-O12 -179° | 24.4

CN(C)c1sncc1[Si](C)(C)C

1: C1-N2-C4-S5 -7°; C7-C8-Si9-C10 138° | 0.0
2: C1-N2-C4-S5 -100°; C7-C8-Si9-C10 120° | 2.9
3: C1-N2-C4-S5 88°; C7-C8-Si9-C10 112° | 2.9
4: C1-N2-C4-S5 63°; C7-C8-Si9-C10 0° | 3.9

C#CCCSSCF

1: C2-C3-C4-S5 -179°; C3-C4-S5-S6 -67°; C4-S5-S6-C7 -85°; S5-S6-C7-F8 75° | 0.0
2: C2-C3-C4-S5 176°; C3-C4-S5-S6 74°; C4-S5-S6-C7 -97°; S5-S6-C7-F8 84° | 1.3
3: C2-C3-C4-S5 -60°; C3-C4-S5-S6 -72°; C4-S5-S6-C7 94°; S5-S6-C7-F8 -89° | 1.6
4: C2-C3-C4-S5 -179°; C3-C4-S5-S6 177°; C4-S5-S6-C7 86°; S5-S6-C7-F8 -75° | 5.3
5: C2-C3-C4-S5 -63°; C3-C4-S5-S6 -169°; C4-S5-S6-C7 -85°; S5-S6-C7-F8 76° | 6.4

N#C[SiH2]CO

1: C2-Si3-C4-O5 -180°; Si3-C4-O5-H10 180° | 0.0
2: C2-Si3-C4-O5 56°; Si3-C4-O5-H10 -65° | 0.5
3: C2-Si3-C4-O5 67°; Si3-C4-O5-H10 -174° | 2.2
4: C2-Si3-C4-O5 177°; Si3-C4-O5-H10 -77° | 3.8
5: C2-Si3-C4-O5 64°; Si3-C4-O5-H10 66° | 6.1

CC(=O)Nc1cc(Br)oc1C(Cl)Cl

1: C1-C2-N4-C5 178°; C2-N4-C5-C6 1°; O9-C10-C11-Cl12 119° | 0.0
2: C1-C2-N4-C5 174°; C2-N4-C5-C6 -145°; O9-C10-C11-Cl12 49° | 7.5
3: C1-C2-N4-C5 178°; C2-N4-C5-C6 2°; O9-C10-C11-Cl12 62° | 10.8
4: C1-C2-N4-C5 0°; C2-N4-C5-C6 1°; O9-C10-C11-Cl12 -119° | 18.8
5: C1-C2-N4-C5 0°; C2-N4-C5-C6 0°; O9-C10-C11-Cl12 62° | 25.3